# Computed proton affinities (isolated molecules, 298.15 K, machine-learned potential, ±0.4 kcal/mol)

## NCCC(O)CF

| ion formed | atom | proton affinity (kcal/mol) |
| --- | --- | --- |
| [NH3+]CCC(O)CF | N | 225.5 |

## NCCC(O)CN

| ion formed | atom | proton affinity (kcal/mol) |
| --- | --- | --- |
| NCCC(O)C[NH3+] | N | 236.3 |
| NCC(O)CC[NH3+] | N | 234.8 |

## NCCC(O)COO

| ion formed | atom | proton affinity (kcal/mol) |
| --- | --- | --- |
| [NH3+]CCC(O)COO | N | 229.1 |

## NCCC(O)CS

| ion formed | atom | proton affinity (kcal/mol) |
| --- | --- | --- |
| [NH3+]CCC(O)CS | N | 228.2 |
| NCCC(O)C[SH2+] | S | 203.5 |

## NCCC(O)C[N+](=O)[O-]

| ion formed | atom | proton affinity (kcal/mol) |
| --- | --- | --- |
| [NH3+]CCC(O)C[N+](=O)[O-] | N | 222.7 |

## O=C(CC(O)CF)OO

| ion formed | atom | proton affinity (kcal/mol) |
| --- | --- | --- |
| OOC(=[OH+])CC(O)CF | O | 198.0 |
| O=C(CC(O)CF)[OH+]O | O | 179.7 |